Calculated positions (Å) and forces (eV/Å, ±0.009), distorted molecules. Atoms in the order of the SMILES, hydrogens last

O=C(CCc1ccccc1)O/N=C\c1ccco1

Energy above the relaxed shape: 0.804 eV

{"atoms": ["O", "C", "C", "C", "C", "C", "C", "C", "C", "C", "O", "N", "C", "C", "C", "C", "C", "O", "H", "H", "H", "H", "H", "H", "H", "H", "H", "H", "H", "H", "H"],
 "positions": [[1.628, 1.114, 0.395], [0.754, 0.452, 0.92], [0.915, -0.995, 1.337], [2.207, -1.618, 0.786], [2.136, -1.897, -0.691], [1.431, -3.04, -1.132], [1.318, -3.429, -2.45], [1.83, -2.478, -3.429], [2.478, -1.388, -3.055], [2.614, -1.032, -1.676], [-0.435, 1.081, 1.148], [-1.362, 0.32, 1.867], [-2.443, 0.949, 1.999], [-2.799, 2.242, 1.563], [-2.217, 3.267, 0.844], [-3.123, 4.315, 0.716], [-4.265, 3.877, 1.407], [-4.03, 2.679, 1.872], [0.93, -1.001, 2.413], [0.05, -1.519, 1.037], [2.405, -2.504, 1.288], [3.049, -0.913, 0.937], [1.021, -3.786, -0.376], [0.792, -4.251, -2.748], [1.715, -2.762, -4.471], [2.898, -0.694, -3.783], [3.141, -0.155, -1.387], [-3.232, 0.439, 2.604], [-1.195, 3.247, 0.423], [-3.057, 5.275, 0.212], [-5.202, 4.306, 1.594]],
 "forces": [[-1.056, -0.619, 0.569], [1.401, 0.387, -0.61], [1.01, 0.888, -0.159], [0.117, 2.478, -1.24], [-0.746, 0.079, -0.849], [-0.294, -2.021, 1.215], [1.68, 4.458, -0.241], [-1.727, -4.08, -0.177], [1.346, 3.017, 1.523], [-0.189, -1.461, -0.321], [0.117, 0.229, -0.163], [1.256, -1.275, -0.011], [-2.18, -0.146, 1.32], [0.479, 2.084, -1.219], [2.469, -0.526, -0.89], [-2.19, 0.391, 0.765], [2.585, 1.081, -1.663], [-1.766, -2.007, 1.697], [-0.075, -0.058, 0.532], [-0.964, -0.771, -0.323], [0.36, -1.643, 1.054], [-0.477, -0.41, 0.197], [0.551, 1.223, -0.733], [-1.126, -2.068, -0.637], [0.095, 0.257, 0.045], [-0.157, -0.236, 0.076], [0.252, 0.604, 0.084], [0.842, 0.245, -0.635], [-0.942, -0.055, 0.428], [0.29, -0.406, 0.132], [-0.961, 0.357, 0.234]]}

C=C(C)C[C@H](O)CCO

Energy above the relaxed shape: 0.353 eV

{"atoms": ["C", "C", "C", "C", "C", "O", "C", "C", "O", "H", "H", "H", "H", "H", "H", "H", "H", "H", "H", "H", "H", "H", "H"],
 "positions": [[-1.079, -0.76, 2.091], [-1.208, -1.293, 0.859], [-2.277, -2.276, 0.551], [-0.278, -0.929, -0.302], [0.533, 0.351, -0.069], [-0.32, 1.543, 0.113], [1.45, 0.659, -1.255], [2.241, 1.964, -1.114], [1.504, 3.122, -1.227], [-1.736, -1.15, 2.923], [-0.259, -0.071, 2.364], [-2.917, -1.886, -0.236], [-2.887, -2.518, 1.397], [-1.805, -3.172, 0.084], [-0.919, -0.731, -1.16], [0.355, -1.721, -0.505], [1.153, 0.273, 0.811], [-0.988, 1.319, 0.758], [2.111, -0.193, -1.342], [0.804, 0.742, -2.159], [2.732, 1.908, -0.079], [3.028, 1.956, -1.828], [0.699, 2.977, -0.707]],
 "forces": [[-0.168, -0.66, 0.72], [0.694, 0.734, 0.552], [0.609, -0.496, -1.266], [-1.901, 2.448, 1.243], [-0.378, 0.941, -0.542], [0.683, -1.069, -0.479], [-1.296, 0.499, -0.26], [0.53, -1.476, 2.421], [-0.815, 0.514, -0.188], [0.78, 0.723, -1.021], [-0.68, -0.453, -0.168], [-0.186, 0.143, -0.066], [-0.145, -0.297, 0.427], [-0.438, 0.325, 0.578], [0.068, -0.175, -0.287], [1.317, -1.66, -0.518], [0.232, -0.181, 0.451], [-0.223, -0.09, 0.245], [0.331, -0.103, -0.259], [0.486, -0.216, 0.381], [-0.321, 0.13, -1.118], [0.611, 0.278, -0.692], [0.208, 0.142, -0.152]]}

CC(=O)OC[C@](N)(C#N)Oc1ccccc1

Energy above the relaxed shape: 2.480 eV

{"atoms": ["C", "C", "O", "O", "C", "C", "N", "C", "N", "O", "C", "C", "C", "C", "C", "C", "H", "H", "H", "H", "H", "H", "H", "H", "H", "H", "H", "H"],
 "positions": [[-1.393, 3.674, 2.795], [-1.1, 2.225, 2.571], [-0.025, 1.379, 3.324], [-1.906, 1.725, 1.602], [-1.663, 0.38, 1.228], [-0.706, 0.306, 0.034], [0.525, 0.94, 0.343], [-1.317, 1.0, -1.13], [-1.814, 1.528, -2.03], [-0.666, -1.106, -0.215], [0.342, -1.615, -1.004], [0.774, -1.02, -2.185], [1.781, -1.635, -2.925], [2.341, -2.835, -2.505], [1.887, -3.428, -1.33], [0.896, -2.817, -0.576], [-2.462, 3.827, 2.917], [-1.076, 4.232, 1.915], [-0.852, 4.022, 3.667], [-1.22, -0.179, 2.048], [-2.616, -0.053, 0.944], [0.906, 0.605, 1.218], [1.205, 0.858, -0.399], [0.325, -0.108, -2.548], [2.117, -1.172, -3.842], [3.118, -3.306, -3.089], [2.312, -4.363, -0.996], [0.536, -3.256, 0.344]],
 "forces": [[0.56, -0.406, 0.399], [4.27, -4.461, 2.558], [-6.338, 4.852, -4.5], [1.483, 0.419, 1.604], [0.062, -0.536, -0.131], [0.137, 0.045, -0.059], [-0.044, -0.017, -0.009], [0.017, -0.028, 0.011], [-0.027, 0.03, -0.024], [-0.115, 0.023, 0.062], [0.045, 0.012, -0.037], [-0.015, 0.002, 0.018], [0.02, -0.004, -0.028], [0.005, 0.002, -0.016], [0.018, 0.0, -0.033], [-0.031, -0.012, 0.06], [-0.039, -0.118, 0.007], [0.052, -0.068, -0.026], [-0.001, 0.033, -0.004], [0.029, 0.111, 0.066], [-0.03, 0.054, -0.011], [-0.036, 0.052, 0.102], [-0.01, 0.008, -0.036], [0.0, 0.007, -0.004], [-0.006, -0.01, 0.019], [-0.016, 0.007, 0.011], [-0.001, -0.001, 0.01], [0.011, 0.007, -0.013]]}

C#C[C@H]1O[C@@H]1C=O

Energy above the relaxed shape: 0.248 eV

{"atoms": ["C", "C", "C", "O", "C", "C", "O", "H", "H", "H", "H"],
 "positions": [[1.189, -2.191, 1.335], [0.984, -1.172, 0.729], [0.675, -0.025, -0.042], [0.314, -0.138, -1.39], [-0.719, 0.203, -0.502], [-1.147, 1.694, -0.583], [-2.251, 2.06, -0.389], [1.442, -3.13, 1.859], [1.306, 0.79, 0.199], [-1.455, -0.532, -0.309], [-0.403, 2.373, -1.004]],
 "forces": [[0.527, -1.434, 0.804], [-0.041, -1.089, -0.006], [-0.612, 0.163, 0.431], [0.257, -0.419, -0.96], [0.663, 2.491, 0.494], [1.22, -2.178, -1.119], [-1.906, 0.599, 0.762], [-0.383, 1.302, -0.637], [0.312, 1.027, -0.036], [-0.702, -0.555, 0.134], [0.666, 0.094, 0.134]]}

CC(=O)C/C=C/Cc1cccs1

Energy above the relaxed shape: 1.300 eV

{"atoms": ["C", "C", "O", "C", "C", "C", "C", "C", "C", "C", "C", "S", "H", "H", "H", "H", "H", "H", "H", "H", "H", "H", "H", "H"],
 "positions": [[2.784, -1.41, 0.138], [2.0, -2.547, 0.105], [2.301, -3.482, -0.633], [0.705, -2.668, 0.961], [-0.302, -1.884, 0.214], [-0.884, -0.728, 0.673], [-1.845, 0.042, -0.061], [-1.417, 1.469, -0.42], [-2.086, 2.585, -0.163], [-1.26, 3.722, -0.623], [-0.103, 3.4, -1.248], [0.059, 1.662, -1.186], [3.271, -1.316, 1.181], [3.556, -1.28, -0.52], [2.192, -0.467, 0.166], [0.941, -2.221, 1.879], [0.371, -3.681, 1.026], [-0.782, -2.261, -0.765], [-0.578, -0.354, 1.608], [-2.808, 0.221, 0.556], [-2.223, -0.453, -0.95], [-2.983, 2.806, 0.45], [-1.627, 4.762, -0.585], [0.654, 4.0, -1.743]],
 "forces": [[0.67, 5.044, 4.388], [-2.048, -5.043, -1.113], [-0.26, 0.306, 0.349], [1.078, 0.669, -2.182], [-2.977, 1.604, -0.778], [1.934, -2.751, -0.671], [-3.267, 2.076, -0.031], [-0.566, -3.191, 0.728], [0.563, 3.725, 0.361], [-1.626, 0.943, -0.054], [0.097, -1.118, 0.167], [1.21, 0.674, -0.846], [-0.595, -0.4, -1.226], [1.608, -0.317, -1.975], [0.059, -0.599, -0.274], [-0.162, 0.504, 1.57], [0.3, -0.705, 0.186], [1.325, 0.263, 1.485], [0.407, 0.5, 1.076], [1.4, -0.419, -0.65], [0.276, -0.256, -0.221], [0.618, -0.79, -0.709], [0.288, -0.652, 0.145], [-0.33, -0.065, 0.275]]}

O=C(Cc1ccccc1)[C@H](O)C1CC1

Energy above the relaxed shape: 9.243 eV

{"atoms": ["O", "C", "C", "C", "C", "C", "C", "C", "C", "C", "O", "C", "C", "C", "H", "H", "H", "H", "H", "H", "H", "H", "H", "H", "H", "H", "H", "H"],
 "positions": [[2.12, 1.979, -0.614], [1.128, 1.104, -0.423], [0.291, 0.609, -1.455], [-1.033, 0.711, -1.121], [-1.774, -0.782, -1.022], [-2.979, -0.468, -0.537], [-3.773, 0.685, -0.364], [-3.162, 1.842, -0.381], [-1.693, 1.677, -0.828], [1.132, 0.372, 0.838], [1.86, 1.068, 1.813], [1.562, -1.134, 0.855], [2.452, -2.056, 1.896], [3.018, -1.604, 0.633], [0.315, 1.071, -2.522], [0.672, -0.428, -1.733], [-1.421, -1.641, -1.228], [-3.869, -1.658, -0.501], [-4.944, 0.595, 0.063], [-3.588, 2.653, -0.264], [-1.246, 2.626, -1.036], [0.171, 0.395, 1.353], [2.618, 1.658, 1.419], [0.881, -1.724, 0.161], [2.5, -1.354, 2.529], [2.034, -3.123, 1.889], [2.986, -2.134, -0.318], [3.755, -0.816, 0.507]],
 "forces": [[-4.665, -3.47, 0.809], [7.31, 3.859, -1.169], [3.352, -0.488, -6.013], [-0.839, -14.029, -0.722], [-1.887, 11.443, 2.158], [-4.811, -7.06, -0.756], [-3.891, -1.538, 2.577], [7.48, -7.103, -2.769], [-7.67, 10.755, 2.693], [0.329, -0.909, 4.163], [3.014, 1.959, -0.024], [0.064, -1.472, -2.665], [-3.443, -4.384, -6.47], [-0.555, 1.662, -2.847], [1.041, 0.064, 1.797], [-0.705, 0.932, 0.806], [2.66, -5.752, -1.353], [2.581, 3.281, 0.129], [3.387, 0.058, -1.51], [-3.524, 7.948, 1.16], [0.521, 0.781, 0.317], [-0.696, -0.179, -0.833], [-2.369, -1.853, 0.452], [0.756, 0.614, 1.186], [1.141, 3.878, 6.302], [0.853, 1.981, 0.992], [0.484, -0.914, 0.761], [0.085, -0.061, 0.828]]}